# Computed tautomers (gas phase, 298.15 K, ±0.3 to 0.9 kcal/mol)

| tautomer A | tautomer B | ΔH (A to B) (kcal/mol) | ΔG (A to B) (kcal/mol) |
| --- | --- | --- | --- |
| NC(=O)C1CCC1 | NC(O)=C1CCC1 | 25.2 | 25.1 |
| NC(=O)C1CCC1 | N=C(O)C1CCC1 | 11.2 | 12.0 |
| C=C(C)CC(O)=CS(C)=O | C=C(C)C=C(O)CS(C)=O | -0.4 | 0.0 |
| C=C(C)CC(O)=CS(C)=O | CC(C)=CC(=O)CS(C)=O | -6.4 | -7.4 |
| C=C(C)CC(O)=CS(C)=O | CC(C)=CC(O)=CS(C)=O | -2.3 | -2.7 |
| C=C(C)CC(O)=CS(C)=O | C=C(C)CC(=O)CS(C)=O | -4.2 | -4.6 |
| CC(=O)Nc1nc(C(=O)Oc2[nH]c(C#N)nc2O)no1 | CC(=O)Nc1nc(C(=O)Oc2nc(C#N)[nH]c2O)no1 | -3.3 | -2.8 |
| CC(=O)Nc1nc(C(=O)Oc2[nH]c(C#N)nc2O)no1 | CC(=O)N=c1nc(C(=O)Oc2[nH]c(C#N)nc2O)[nH]o1 | 28.2 | 27.7 |
| CC(=O)Nc1nc(C(=O)Oc2[nH]c(C#N)nc2O)no1 | CC(O)=Nc1nc(C(=O)Oc2[nH]c(C#N)nc2O)no1 | 3.3 | 4.0 |
| CC(=O)Nc1nc(C(=O)Oc2[nH]c(C#N)nc2O)no1 | C=C(O)N=c1nc(C(=O)Oc2nc(C#N)[nH]c2O)[nH]o1 | 40.6 | 41.4 |
| CC(=O)Oc1cscc1C | C=C(O)Oc1cscc1C | 24.5 | 24.9 |
| O=C(O)C(C(=O)O)c1ccc([N+](=O)[O-])cc1 | O=C(O)C(=C(O)O)c1ccc([N+](=O)[O-])cc1 | 4.1 | 5.4 |
| NC(=O)C1CCN(Br)CC1 | N=C(O)C1CCN(Br)CC1 | 11.5 | 12.3 |
| NC(=O)C1CCN(Br)CC1 | NC(O)=C1CCN(Br)CC1 | 23.4 | 24.1 |
| CC(=O)Nc1ccccc1N | CC(O)=Nc1ccccc1N | 9.5 | 9.6 |
| CC(=O)Nc1ccccc1N | C=C(O)Nc1ccccc1N | 24.2 | 25.1 |
| CNC(=O)C(N)c1ccco1 | CN=C(O)C(N)c1ccco1 | 13.2 | 13.5 |
| CNC(=O)C(N)c1ccco1 | CNC(O)C(=N)c1ccco1 | 17.3 | 18.4 |
| CNC(=O)C(N)c1ccco1 | CNC(O)=C(N)c1ccco1 | 16.9 | 17.7 |
| COC(=O)CC(Br)[Si](C)(C)C | COC(O)=CC(Br)[Si](C)(C)C | 22.8 | 22.8 |
| CCOc1c(N)n[nH]c1OC | CCOC1C(N)=NN=C1OC | 6.8 | 7.3 |
| CCOc1c(N)n[nH]c1OC | CCOc1c(OC)n[nH]c1N | -1.4 | -1.7 |
| CCOc1c(N)n[nH]c1OC | CCOc1c(OC)[nH][nH]c1=N | 16.7 | 17.5 |
| CCOc1c(N)n[nH]c1OC | CCOC1C(=N)NN=C1OC | 8.7 | 9.4 |
| COc1ccccc1O | COC1=CC=CCC1=O | 20.1 | 19.3 |